Calculated enthalpies of isomers (isolated molecules, 298.15 K)

C7H10FNO (±0.2 kcal/mol)

isomer: enthalpy above the lowest of these (kcal/mol)
C=C(/C=C/NC(C)=O)CF: 0.4
C=C(/C=C\NC(C)=O)CF: 0.0

C15H22OS2 (±0.3 kcal/mol)

C#C[C@@]1(S)CCC[C@@H]2[C@@H](CC[C@@H]3COCS[C@@H]32)C1: 2.3
C#C[C@@]1(S)CCC[C@@H]2[C@@H](CC[C@H]3COCS[C@@H]32)C1: 1.3
C#C[C@@]1(S)CCC[C@@H]2[C@@H](CC[C@@H]3COCS[C@H]32)C1: 0.0
C#C[C@@]1(S)CCC[C@@H]2[C@H](CC[C@H]3COCS[C@@H]32)C1: 3.9

C4H2N6 (±0.5 kcal/mol)

c1nnc2nnncc2n1: 0.9
c1nnnc2nnncc12: 17.0
c1nnc2cnnnc2n1: 0.0